Calculated conformers of CC(C)COCOCO (gas phase, atoms numbered as in the SMILES, hydrogens last, machine-learned potential, ±0.4 kJ/mol)

conformer	shape	ΔE (kJ/mol)
1	C1-C2-C4-O5 -62°; C2-C4-O5-C6 -177°; C4-O5-C6-O7 -69°; O5-C6-O7-C8 -67°; C6-O7-C8-O9 81°; hydrogen bond O9-H···O5 2.21 Å	0.0
2	C1-C2-C4-O5 177°; C2-C4-O5-C6 -87°; C4-O5-C6-O7 -72°; O5-C6-O7-C8 -65°; C6-O7-C8-O9 81°; hydrogen bond O9-H···O5 2.19 Å	4.5
3	C1-C2-C4-O5 176°; C2-C4-O5-C6 177°; C4-O5-C6-O7 68°; O5-C6-O7-C8 53°; C6-O7-C8-O9 54°	8.3
4	C1-C2-C4-O5 176°; C2-C4-O5-C6 175°; C4-O5-C6-O7 -69°; O5-C6-O7-C8 -91°; C6-O7-C8-O9 60°	10.4
5	C1-C2-C4-O5 -60°; C2-C4-O5-C6 -176°; C4-O5-C6-O7 -177°; O5-C6-O7-C8 -62°; C6-O7-C8-O9 86°; hydrogen bond O9-H···O5 2.09 Å	11.8